## Computed conformers (isolated molecules, atoms numbered as in the SMILES, hydrogens last, from a machine-learned potential, ±0.1 kcal/mol)

### C#Cc1cccc(CCBr)c1

conformer: shape | energy above the lowest (kcal/mol)
1: C6-C7-C8-C9 89°; C7-C8-C9-Br10 -180° | 0.00
2: C6-C7-C8-C9 100°; C7-C8-C9-Br10 -67° | 0.37

### C#Cc1cccc(CCC(C)(C)C)c1

1: C6-C7-C8-C9 89°; C7-C8-C9-C10 180°; C8-C9-C10-C11 -61° | 0.00
2: C6-C7-C8-C9 -84°; C7-C8-C9-C10 178°; C8-C9-C10-C11 179° | 0.01
3: C6-C7-C8-C9 61°; C7-C8-C9-C10 67°; C8-C9-C10-C11 -73° | 1.20

### C#Cc1cccc(CCC(C)C)c1

1: C6-C7-C8-C9 71°; C7-C8-C9-C10 61°; C8-C9-C10-C11 63° | 0.00
2: C6-C7-C8-C9 108°; C7-C8-C9-C10 -61°; C8-C9-C10-C11 174° | 0.04
3: C6-C7-C8-C9 -89°; C7-C8-C9-C10 -177°; C8-C9-C10-C11 174° | 0.25
4: C6-C7-C8-C9 91°; C7-C8-C9-C10 -175°; C8-C9-C10-C11 175° | 0.25

### C#Cc1cccc(CCC=O)c1

1: C6-C7-C8-C9 94°; C7-C8-C9-C10 -76°; C8-C9-C10-O11 -11° | 0.00
2: C6-C7-C8-C9 91°; C7-C8-C9-C10 -180°; C8-C9-C10-O11 0° | 0.12
3: C6-C7-C8-C9 86°; C7-C8-C9-C10 178°; C8-C9-C10-O11 118° | 1.25
4: C6-C7-C8-C9 93°; C7-C8-C9-C10 -178°; C8-C9-C10-O11 -119° | 1.34
5: C6-C7-C8-C9 -70°; C7-C8-C9-C10 -63°; C8-C9-C10-O11 136° | 1.53

### C#Cc1cccc(CCCN)c1

1: C6-C7-C8-C9 -81°; C7-C8-C9-C10 -61°; C8-C9-C10-N11 -60°; C9-C10-N11-H23 174° | 0.00
2: C6-C7-C8-C9 87°; C7-C8-C9-C10 -179°; C8-C9-C10-N11 65°; C9-C10-N11-H23 70° | 0.75
3: C6-C7-C8-C9 -111°; C7-C8-C9-C10 58°; C8-C9-C10-N11 61°; C9-C10-N11-H23 168° | 0.81
4: C6-C7-C8-C9 90°; C7-C8-C9-C10 -180°; C8-C9-C10-N11 -180°; C9-C10-N11-H23 -59° | 0.92
5: C6-C7-C8-C9 -72°; C7-C8-C9-C10 -63°; C8-C9-C10-N11 -178°; C9-C10-N11-H23 178° | 0.99

### C#Cc1cccc(CCN)c1

1: C6-C7-C8-C9 98°; C7-C8-C9-N10 -63°; C8-C9-N10-H20 65° | 0.00
2: C6-C7-C8-C9 88°; C7-C8-C9-N10 -179°; C8-C9-N10-H20 178° | 0.83
3: C6-C7-C8-C9 91°; C7-C8-C9-N10 180°; C8-C9-N10-H20 65° | 0.88
4: C6-C7-C8-C9 86°; C7-C8-C9-N10 -69°; C8-C9-N10-H20 -74° | 1.57
5: C6-C7-C8-C9 96°; C7-C8-C9-N10 70°; C8-C9-N10-H20 -168° | 1.69